Calculated bond dissociation enthalpies (gas phase, 298.15 K, ±0.02 eV)

**NNc1nc(C=O)ns1**

bond  radicals formed           bond dissociation enthalpy (eV)
N-N   [NH2] + [NH]c1nc(C=O)ns1  2.620
C-N   [NH]N + O=Cc1n[c]sn1      3.944
C-C   NNc1n[c]ns1 + [CH]=O      4.158
N-H   [NH]Nc1nc(C=O)ns1 + [H]   3.600
N-H   N[N]c1nc(C=O)ns1 + [H]    3.267
C-H   NNc1nc([C]=O)ns1 + [H]    4.025

**CCC1CN(OC(C)=O)CCO1**

bond  radicals formed                 bond dissociation enthalpy (eV)
C-C   [CH3] + [CH2]C1CN(OC(C)=O)CCO1  3.910
C-C   [CH2]C + CC(=O)ON1C[CH]OCC1     3.826
N-O   CCC1C[N]CCO1 + CC([O])=O        2.322
C-O   CCC1CN([O])CCO1 + C[C]=O        2.870
C-C   CCC1CN(O[C]=O)CCO1 + [CH3]      3.965
C-H   [CH2]CC1CN(OC(C)=O)CCO1 + [H]   4.373
C-H   C[CH]C1CN(OC(C)=O)CCO1 + [H]    4.340
C-H   CC[C]1CN(OC(C)=O)CCO1 + [H]     4.147
C-H   CCC1[CH]N(OC(C)=O)CCO1 + [H]    4.171
C-H   [CH2]C(=O)ON1CCOC(CC)C1 + [H]   4.235
C-H   CCC1CN(OC(C)=O)[CH]CO1 + [H]    4.172
C-H   CCC1CN(OC(C)=O)C[CH]O1 + [H]    4.229

**O=C(CC(F)(F)F)N=Cc1ccncc1**

bond  radicals formed                     bond dissociation enthalpy (eV)
C-C   O=[C]N=Cc1ccncc1 + [CH2]C(F)(F)F    2.789
C-C   [CH2]C(=O)N=Cc1ccncc1 + F[C](F)F    3.983
C-F   O=C(C[C](F)F)N=Cc1ccncc1 + [F]      5.477
C-N   O=[C]CC(F)(F)F + [N]=Cc1ccncc1      3.409
C-C   [CH]=NC(=O)CC(F)(F)F + [c]1ccncc1   4.641
C-H   O=C([CH]C(F)(F)F)N=Cc1ccncc1 + [H]  4.281
C-H   O=C(CC(F)(F)F)N=[C]c1ccncc1 + [H]   4.364
C-H   O=C(CC(F)(F)F)N=Cc1[c]cncc1 + [H]   4.945
C-H   O=C(CC(F)(F)F)N=Cc1c[c]ncc1 + [H]   4.688

**CC(=O)NC=CO**

bond  radicals formed        bond dissociation enthalpy (eV)
C-C   [CH3] + O=[C]NC=CO     3.959
C-N   C[C]=O + [NH]C=CO      3.278
C-N   CC([NH])=O + [CH]=CO   4.899
C-O   [CH]=CNC(C)=O + [OH]   4.864
C-H   [CH2]C(=O)NC=CO + [H]  4.229
N-H   CC(=O)[N]C=CO + [H]    3.780
C-H   CC(=O)N[C]=CO + [H]    4.847
C-H   CC(=O)NC=[C]O + [H]    4.728
O-H   CC(=O)NC=C[O] + [H]    3.289

**NCCOCBr**

bond  radicals formed     bond dissociation enthalpy (eV)
C-N   [NH2] + [CH2]COCBr  3.788
C-C   [CH2]N + [CH2]OCBr  3.581
C-O   [CH2]CN + [O]CBr    3.809
C-O   NCC[O] + [CH2]Br    3.799
C-Br  [CH2]OCCN + [Br]    3.019
N-H   [NH]CCOCBr + [H]    4.387
C-H   N[CH]COCBr + [H]    3.967
C-H   NC[CH]OCBr + [H]    4.241
C-H   NCCO[CH]Br + [H]    4.211

**COCOC(=O)NCC(F)(F)F**

bond  radicals formed                bond dissociation enthalpy (eV)
C-O   [CH3] + [O]COC(=O)NCC(F)(F)F   3.606
C-O   C[O] + [CH2]OC(=O)NCC(F)(F)F   3.905
C-O   [CH2]OC + [O]C(=O)NCC(F)(F)F   3.989
C-O   COC[O] + O=[C]NCC(F)(F)F       4.256
C-N   COCO[C]=O + [NH]CC(F)(F)F      4.423
C-N   COCOC([NH])=O + [CH2]C(F)(F)F  4.261
C-C   [CH2]NC(=O)OCOC + F[C](F)F     4.043
C-F   COCOC(=O)NC[C](F)F + [F]       5.552
C-H   [CH2]OCOC(=O)NCC(F)(F)F + [H]  4.240
C-H   CO[CH]OC(=O)NCC(F)(F)F + [H]   4.310
N-H   COCOC(=O)[N]CC(F)(F)F + [H]    4.802
C-H   COCOC(=O)N[CH]C(F)(F)F + [H]   4.178

**CCOC(=O)C=CNC(C)=O**

bond  radicals formed                bond dissociation enthalpy (eV)
C-C   [CH3] + [CH2]OC(=O)C=CNC(C)=O  3.899
C-O   [CH2]C + CC(=O)NC=CC([O])=O    3.975
C-O   CC[O] + CC(=O)NC=C[C]=O        4.434
C-C   CCO[C]=O + [CH]=CNC(C)=O       4.917
C-N   [CH]=CC(=O)OCC + CC([NH])=O    5.138
C-N   CCOC(=O)C=C[NH] + C[C]=O       3.838
C-C   CCOC(=O)C=CN[C]=O + [CH3]      3.931
C-H   [CH2]COC(=O)C=CNC(C)=O + [H]   4.463
C-H   C[CH]OC(=O)C=CNC(C)=O + [H]    4.226
C-H   CCOC(=O)[C]=CNC(C)=O + [H]     5.034
C-H   CCOC(=O)C=[C]NC(C)=O + [H]     4.969
N-H   CCOC(=O)C=C[N]C(C)=O + [H]     4.428
C-H   [CH2]C(=O)NC=CC(=O)OCC + [H]   4.239

**C#Cc1cc(C)on1**

bond  radicals formed          bond dissociation enthalpy (eV)
C-C   [C]#C + Cc1c[c]no1       6.135
C-C   C#Cc1c[c]on1 + [CH3]     4.901
C-H   [C]#Cc1cc(C)on1 + [H]    5.777
C-H   C#Cc1[c]c(C)on1 + [H]    5.291
C-H   C#Cc1cc([CH2])on1 + [H]  3.915